Acidities of CON1CC(O)CC1=O (computed, gas phase, 298.15 K, from a machine-learned potential, ±2 kJ/mol)

ion formed,atom,deprotonation enthalpy (kJ/mol)
CON1CC(O)[CH-]C1=O,C,1494.0
CON1CC([O-])CC1=O,O,1508.9